Geometry of C(=C/c1ccncc1)/C=N/[C@@H]1CO1, C10H10N2O, computed (isolated molecules, Å, at the energy minimum)

Rotational constants (GHz): 1.618, 0.405, 0.342

23
C(=C/c1ccncc1)/C=N/[C@@H]1CO1
C 0.7039 -1.4684 -1.0630
N 1.2693 1.3947 3.2773
C 0.9071 1.7732 2.0497
C 1.8553 -0.7430 2.3494
O -2.8807 0.6536 -1.3617
H -3.4870 1.4339 -3.2527
H 2.2454 -1.7369 2.5215
H -3.3453 -1.0038 -2.5940
H 0.7018 1.3420 -0.0388
C -2.6231 1.0695 -2.7131
C 0.9814 0.9540 0.9299
C 1.7385 0.1503 3.4047
C -0.5841 -0.8043 -1.1999
H -1.6983 1.6159 -2.8499
H 0.9323 -2.1900 -1.8362
H -0.9515 -0.1781 -0.3891
H 2.0380 -0.1445 4.4021
C 1.5708 -1.2956 -0.0496
H 0.5420 2.7875 1.9535
N -1.2811 -0.9930 -2.2552
C 1.4514 -0.3520 1.0716
H 2.4497 -1.9293 -0.0273
C -2.5359 -0.3355 -2.3295